Reaction enthalpies from bond strengths (computed, isolated molecules, 298.15 K, bond dissociation enthalpies in kJ/mol, ±3 kJ/mol)

CC(NC(=O)c1ccccc1)S(C)(=O)=O + chlorine (ClCl) → CC(NC(=O)c1ccc(Cl)cc1)S(C)(=O)=O + hydrogen chloride (Cl); broken C-H in CC(NC(=O)c1ccccc1)S(C)(=O)=O 472.9, Cl-Cl in chlorine (ClCl) 242.0; formed C-Cl in CC(NC(=O)c1ccc(Cl)cc1)S(C)(=O)=O 404.9, H-Cl in hydrogen chloride (Cl) 431.1; ΔH 714.9 - 836.0 = -121.1 kJ/mol